## Calculated bond lengths and angles (isolated molecules, atoms numbered as in the SMILES, hydrogens last)

### NC/C=C/C=C\C=C/CC(=O)O

bond: length (Å)
N1-C2: 1.469
C2-C3: 1.498
C3=C4: 1.341
C4-C5: 1.452
C5=C6: 1.347
C6-C7: 1.468
C7=C8: 1.340
C8-C9: 1.495
C9-C10: 1.507
C10=O11: 1.202
C10-O12: 1.351
N1-H13: 1.013
N1-H14: 1.011
C2-H15: 1.090
C2-H16: 1.091
C3-H17: 1.087
C4-H18: 1.085
C5-H19: 1.084
C6-H20: 1.084
C7-H21: 1.085
C8-H22: 1.082
C9-H23: 1.089
C9-H24: 1.094
O12-H25: 0.967

angle: value (degrees)
N1-C2-C3: 113.3
C2-C3-C4: 123.1
C3-C4-C5: 124.2
C4-C5-C6: 124.7
C5-C6-C7: 126.2
C6-C7-C8: 127.3
C7-C8-C9: 125.8
C8-C9-C10: 112.9
C9-C10-O11: 126.1
C9-C10-O12: 111.5
O11-C10-O12: 122.4

### NC/C=C/C=C\C=C\CCO

bond: length (Å)
N1-C2: 1.464
C2-C3: 1.493
C3=C4: 1.341
C4-C5: 1.450
C5=C6: 1.350
C6-C7: 1.451
C7=C8: 1.343
C8-C9: 1.501
C9-C10: 1.517
C10-O11: 1.418
N1-H12: 1.011
N1-H13: 1.011
C2-H14: 1.092
C2-H15: 1.096
C3-H16: 1.085
C4-H17: 1.084
C5-H18: 1.084
C6-H19: 1.084
C7-H20: 1.084
C8-H21: 1.086
C9-H22: 1.095
C9-H23: 1.092
C10-H24: 1.088
C10-H25: 1.095
O11-H26: 0.960

angle: value (degrees)
N1-C2-C3: 109.7
C2-C3-C4: 124.0
C3-C4-C5: 123.0
C4-C5-C6: 126.3
C5-C6-C7: 126.1
C6-C7-C8: 122.7
C7-C8-C9: 126.1
C8-C9-C10: 114.7
C9-C10-O11: 112.6

### NC/C=C/C=C\C=C\CN

bond: length (Å)
N1-C2: 1.464
C2-C3: 1.493
C3=C4: 1.341
C4-C5: 1.450
C5=C6: 1.350
C6-C7: 1.450
C7=C8: 1.341
C8-C9: 1.493
C9-N10: 1.464
N1-H11: 1.012
N1-H12: 1.011
C2-H13: 1.092
C2-H14: 1.096
C3-H15: 1.085
C4-H16: 1.084
C5-H17: 1.084
C6-H18: 1.084
C7-H19: 1.084
C8-H20: 1.085
C9-H21: 1.092
C9-H22: 1.096
N10-H23: 1.011
N10-H24: 1.012

angle: value (degrees)
N1-C2-C3: 109.8
C2-C3-C4: 124.1
C3-C4-C5: 123.0
C4-C5-C6: 126.3
C5-C6-C7: 126.3
C6-C7-C8: 123.0
C7-C8-C9: 124.1
C8-C9-N10: 109.7